Enthalpies of homolysis (computed, gas phase, 298.15 K, some bonds left out, ±0.5 kcal/mol):

Nc1cnccc1-c1ccccc1:

bond: radicals formed | enthalpy of homolysis (kcal/mol)
C-N: [NH2] (amino radical) + [c]1cnccc1-c1ccccc1 | 104.1
C-C: Nc1[c]ccnc1 + [c]1ccccc1 (phenyl radical) | 118.1
N-H: [NH]c1cnccc1-c1ccccc1 + [H] (hydrogen atom) | 91.4
C-H: Nc1[c]nccc1-c1ccccc1 + [H] (hydrogen atom) | 106.3
C-H: Nc1cn[c]cc1-c1ccccc1 + [H] (hydrogen atom) | 108.5
C-H: Nc1cnc[c]c1-c1ccccc1 + [H] (hydrogen atom) | 113.0
C-H: Nc1cnccc1-c1[c]cccc1 + [H] (hydrogen atom) | 112.6
C-H: Nc1cnccc1-c1c[c]ccc1 + [H] (hydrogen atom) | 112.6
C-H: Nc1cnccc1-c1cc[c]cc1 + [H] (hydrogen atom) | 112.9

C=CCOC(=O)CCc1ccccc1:

C-C: [CH]=C (vinyl radical) + [CH2]OC(=O)CCc1ccccc1 | 99.6
C-O: [CH2]C=C (allyl radical) + [O]C(=O)CCc1ccccc1 | 74.3
C-O: C=CC[O] + O=[C]CCc1ccccc1 | 100.3
C-C: C=CCO[C]=O + [CH2]Cc1ccccc1 | 94.5
C-C: [CH2]C(=O)OCC=C + [CH2]c1ccccc1 (benzyl radical) | 74.5
C-C: [CH2]CC(=O)OCC=C + [c]1ccccc1 (phenyl radical) | 103.2
C-H: [CH]=CCOC(=O)CCc1ccccc1 + [H] (hydrogen atom) | 111.9
C-H: C=[C]COC(=O)CCc1ccccc1 + [H] (hydrogen atom) | 108.2
C-H: C=C[CH]OC(=O)CCc1ccccc1 + [H] (hydrogen atom) | 83.6
C-H: C=CCOC(=O)[CH]Cc1ccccc1 + [H] (hydrogen atom) | 94.3
C-H: C=CCOC(=O)C[CH]c1ccccc1 + [H] (hydrogen atom) | 89.5
C-H: C=CCOC(=O)CCc1[c]cccc1 + [H] (hydrogen atom) | 112.2
C-H: C=CCOC(=O)CCc1c[c]ccc1 + [H] (hydrogen atom) | 111.8
C-H: C=CCOC(=O)CCc1cc[c]cc1 + [H] (hydrogen atom) | 112.8

CCNC(N)=O:

C-C: [CH3] (methyl radical) + [CH2]NC(N)=O | 83.9
C-N: [CH2]C (ethyl radical) + [NH]C(N)=O | 91.4
C-N: CC[NH] + N[C]=O | 94.2
C-N: CCN[C]=O + [NH2] (amino radical) | 96.6
C-H: [CH2]CNC(N)=O + [H] (hydrogen atom) | 102.2
C-H: C[CH]NC(N)=O + [H] (hydrogen atom) | 93.1
N-H: CC[N]C(N)=O + [H] (hydrogen atom) | 102.9
N-H: CCNC([NH])=O + [H] (hydrogen atom) | 107.2

COC(=O)N(O)C(O)(Oc1ncsn1)P(C)C[N+](=O)[O-]:

C-O: C[O] (methoxy radical) + CP(C[N+](=O)[O-])C(O)(Oc1ncsn1)N(O)[C]=O | 100.5
C-N: CO[C]=O + CP(C[N+](=O)[O-])C(O)([N]O)Oc1ncsn1 | 80.7
N-O: COC(=O)[N]C(O)(Oc1ncsn1)P(C)C[N+](=O)[O-] + [OH] (hydroxyl radical) | 66.8
C-N: COC(=O)[N]O + CP(C[N+](=O)[O-])[C](O)Oc1ncsn1 | 66.9
C-O: COC(=O)N(O)[C](Oc1ncsn1)P(C)C[N+](=O)[O-] + [OH] (hydroxyl radical) | 98.7
C-O: COC(=O)N(O)[C](O)P(C)C[N+](=O)[O-] + [O]c1ncsn1 | 66.2
C-P: COC(=O)N(O)[C](O)Oc1ncsn1 + C[P]C[N+](=O)[O-] | 71.4
C-P: COC(=O)N(O)C(O)(Oc1ncsn1)[P]C[N+](=O)[O-] + [CH3] (methyl radical) | 78.6
C-P: COC(=O)N(O)C(O)(Oc1ncsn1)[P]C + [CH2][N+](=O)[O-] | 74.5
C-H: [CH2]OC(=O)N(O)C(O)(Oc1ncsn1)P(C)C[N+](=O)[O-] + [H] (hydrogen atom) | 100.2
O-H: COC(=O)N([O])C(O)(Oc1ncsn1)P(C)C[N+](=O)[O-] + [H] (hydrogen atom) | 83.9
O-H: COC(=O)N(O)C([O])(Oc1ncsn1)P(C)C[N+](=O)[O-] + [H] (hydrogen atom) | 101.2
C-H: COC(=O)N(O)C(O)(Oc1n[c]sn1)P(C)C[N+](=O)[O-] + [H] (hydrogen atom) | 114.5
C-H: [CH2]P(C[N+](=O)[O-])C(O)(Oc1ncsn1)N(O)C(=O)OC + [H] (hydrogen atom) | 100.3
C-H: COC(=O)N(O)C(O)(Oc1ncsn1)P(C)[CH][N+](=O)[O-] + [H] (hydrogen atom) | 94.1

C#Cc1coc(C(C)=O)n1:

C-C: [C]#C + CC(=O)c1n[c]co1 | 144.8
C-C: C#Cc1co[c]n1 + C[C]=O (acetyl radical) | 103.3
C-C: C#Cc1coc([C]=O)n1 + [CH3] (methyl radical) | 89.7
C-H: [C]#Cc1coc(C(C)=O)n1 + [H] (hydrogen atom) | 131.6
C-H: C#Cc1[c]oc(C(C)=O)n1 + [H] (hydrogen atom) | 122.1
C-H: C#Cc1coc(C([CH2])=O)n1 + [H] (hydrogen atom) | 95.7

CC1CCOC1:

C-C: [CH3] (methyl radical) + [CH]1CCOC1 | 87.7
C-H: [CH2]C1CCOC1 + [H] (hydrogen atom) | 101.3
C-H: C[C]1CCOC1 + [H] (hydrogen atom) | 96.2
C-H: CC1[CH]COC1 + [H] (hydrogen atom) | 98.2
C-H: CC1C[CH]OC1 + [H] (hydrogen atom) | 93.3
C-H: CC1[CH]OCC1 + [H] (hydrogen atom) | 93.3

NS(=O)(=O)C1(C(F)(F)NC(=O)c2ccnnc2)CNC2OCCC21:

N-S: [NH2] (amino radical) + O=C(NC(F)(F)C1([S](=O)=O)CNC2OCCC21)c1ccnnc1 | 76.5
C-S: N[S](=O)=O + O=C(NC(F)(F)[C]1CNC2OCCC12)c1ccnnc1 | 65.2
C-C: NS(=O)(=O)[C]1CNC2OCCC12 + O=C(N[C](F)F)c1ccnnc1 | 86.9
C-F: NS(=O)(=O)C1([C](F)NC(=O)c2ccnnc2)CNC2OCCC21 + [F] (fluorine atom) | 115.5
C-N: NS(=O)(=O)C1([C](F)F)CNC2OCCC21 + [NH]C(=O)c1ccnnc1 | 100.1
C-N: [NH]C(F)(F)C1(S(N)(=O)=O)CNC2OCCC21 + O=[C]c1ccnnc1 | 98.6
C-C: NS(=O)(=O)C1(C(F)(F)N[C]=O)CNC2OCCC21 + [c]1ccnnc1 | 99.5
N-H: [NH]S(=O)(=O)C1(C(F)(F)NC(=O)c2ccnnc2)CNC2OCCC21 + [H] (hydrogen atom) | 107.8
N-H: NS(=O)(=O)C1(C(F)(F)[N]C(=O)c2ccnnc2)CNC2OCCC21 + [H] (hydrogen atom) | 111.4
C-H: NS(=O)(=O)C1(C(F)(F)NC(=O)c2[c]cnnc2)CNC2OCCC21 + [H] (hydrogen atom) | 111.6
C-H: NS(=O)(=O)C1(C(F)(F)NC(=O)c2c[c]nnc2)CNC2OCCC21 + [H] (hydrogen atom) | 109.8
C-H: NS(=O)(=O)C1(C(F)(F)NC(=O)c2[c]nncc2)CNC2OCCC21 + [H] (hydrogen atom) | 108.4
C-H: NS(=O)(=O)C1(C(F)(F)NC(=O)c2ccnnc2)[CH]NC2OCCC21 + [H] (hydrogen atom) | 89.3
N-H: NS(=O)(=O)C1(C(F)(F)NC(=O)c2ccnnc2)C[N]C2OCCC21 + [H] (hydrogen atom) | 98.3
C-H: NS(=O)(=O)C1(C(F)(F)NC(=O)c2ccnnc2)CN[C]2OCCC21 + [H] (hydrogen atom) | 95.5
C-H: NS(=O)(=O)C1(C(F)(F)NC(=O)c2ccnnc2)CNC2O[CH]CC21 + [H] (hydrogen atom) | 95.4
C-H: NS(=O)(=O)C1(C(F)(F)NC(=O)c2ccnnc2)CNC2OC[CH]C21 + [H] (hydrogen atom) | 98.0
C-H: NS(=O)(=O)C1(C(F)(F)NC(=O)c2ccnnc2)CNC2OCC[C]21 + [H] (hydrogen atom) | 98.4

OCc1nccc(F)n1:

C-O: [OH] (hydroxyl radical) + [CH2]c1nccc(F)n1 | 85.4
C-C: [CH2]O + Fc1ccn[c]n1 | 100.9
C-F: OCc1n[c]ccn1 + [F] (fluorine atom) | 126.2
O-H: [O]Cc1nccc(F)n1 + [H] (hydrogen atom) | 109.4
C-H: O[CH]c1nccc(F)n1 + [H] (hydrogen atom) | 79.6
C-H: OCc1n[c]cc(F)n1 + [H] (hydrogen atom) | 108.8
C-H: OCc1nc[c]c(F)n1 + [H] (hydrogen atom) | 117.1